**Bond lengths and angles of CC(C)(C)[C@H]1CCOC[C@@]1(S)B(O)O, computed (isolated molecules, atoms numbered as in the SMILES, hydrogens last)**

bond: length (Å)
C1-C2: 1.530
C2-C3: 1.534
C2-C4: 1.533
C2-C5: 1.563
C5-C6: 1.540
C6-C7: 1.512
C7-O8: 1.422
O8-C9: 1.418
C9-C10: 1.547
C10-S11: 1.837
C10-B12: 1.596
B12-O13: 1.359
B12-O14: 1.364
C10-C5: 1.565

angle: value (degrees)
C1-C2-C3: 106.6
C1-C2-C4: 107.7
C1-C2-C5: 113.8
C3-C2-C4: 108.2
C3-C2-C5: 107.8
C4-C2-C5: 112.5
C2-C5-C6: 109.8
C2-C5-C10: 119.6
C6-C5-C10: 108.6
C5-C6-C7: 113.0
C6-C7-O8: 110.1
C7-O8-C9: 109.5
O8-C9-C10: 113.1
C9-C10-S11: 100.4